Acidities of CC(=O)Nc1cccc(OCC(C)(C)C)c1, computed (isolated molecules, 298.15 K, ±0.6 kcal/mol)

{"ion_formed": "CC(=O)[N-]c1cccc(OCC(C)(C)C)c1", "atom": "N", "deprotonation_enthalpy_kcal_per_mol": 347.3}
{"ion_formed": "[CH2-]C(=O)Nc1cccc(OCC(C)(C)C)c1", "atom": "C", "deprotonation_enthalpy_kcal_per_mol": 365.7}